**Conformers (computed, gas phase, atoms numbered as in the SMILES, hydrogens last, ±0.004 eV)**

O=C(N[SiH3])NCF

conformer  shape                                                  relative energy (eV)
1          O1-C2-N3-Si4 1°; O1-C2-N5-C6 13°; C2-N5-C6-F7 86°      0.000
2          O1-C2-N3-Si4 -1°; O1-C2-N5-C6 -176°; C2-N5-C6-F7 -73°  0.018
3          O1-C2-N3-Si4 -159°; O1-C2-N5-C6 13°; C2-N5-C6-F7 92°   0.105
4          O1-C2-N3-Si4 139°; O1-C2-N5-C6 161°; C2-N5-C6-F7 95°   0.223

CSc1cccc(NC(=O)CF)c1

conformer  shape                                                                     relative energy (eV)
1          C1-S2-C3-C4 -179°; C6-C7-N8-C9 -178°; C7-N8-C9-O10 -1°; N8-C9-C11-F12 1°  0.000
2          C1-S2-C3-C4 -1°; C6-C7-N8-C9 1°; C7-N8-C9-O10 0°; N8-C9-C11-F12 0°        0.036
3          C1-S2-C3-C4 51°; C6-C7-N8-C9 -1°; C7-N8-C9-O10 1°; N8-C9-C11-F12 0°       0.073
4          C1-S2-C3-C4 -84°; C6-C7-N8-C9 -1°; C7-N8-C9-O10 0°; N8-C9-C11-F12 -2°     0.083

Nc1cccc([C@@H](O)O[C@@]2(C[C@@H](O)c3ccccc3)CCCO2)c1

conformer  shape                                                                                                                                                            relative energy (eV)
1          H25-N1-C2-C3 -158°; C5-C6-C7-O8 -162°; C6-C7-O8-H31 73°; C6-C7-O9-C10 171°; C7-O9-C10-C11 80°; hydrogen bond O8-H···O13 2.09 Å; hydrogen bond O13-H···O9 1.96 Å  0.000
2          H25-N1-C2-C3 -155°; C5-C6-C7-O8 37°; C6-C7-O8-H31 179°; C6-C7-O9-C10 153°; C7-O9-C10-C11 161°; hydrogen bond O8-H···O23 2.08 Å; hydrogen bond O13-H···O9 1.99 Å  0.009
3          H25-N1-C2-C3 -156°; C5-C6-C7-O8 95°; C6-C7-O8-H31 50°; C6-C7-O9-C10 165°; C7-O9-C10-C11 81°                                                                      0.029
4          H25-N1-C2-C3 26°; C5-C6-C7-O8 85°; C6-C7-O8-H31 40°; C6-C7-O9-C10 150°; C7-O9-C10-C11 -76°; hydrogen bond O13-H···O9 2.01 Å                                      0.067
5          H25-N1-C2-C3 -26°; C5-C6-C7-O8 85°; C6-C7-O8-H31 47°; C6-C7-O9-C10 120°; C7-O9-C10-C11 93°; hydrogen bond O13-H···O8 1.86 Å                                      0.083

Nc1cccc([C@@H](O)O[C@@]2(C[C@H](O)c3ccccc3)CCCO2)c1

conformer  shape                                                                                                                                                              relative energy (eV)
1          H25-N1-C2-C3 -156°; C5-C6-C7-O8 57°; C6-C7-O8-H31 42°; C6-C7-O9-C10 139°; C7-O9-C10-C11 66°; hydrogen bond O13-H···O8 1.91 Å                                       0.000
2          H25-N1-C2-C3 -155°; C5-C6-C7-O8 28°; C6-C7-O8-H31 -180°; C6-C7-O9-C10 151°; C7-O9-C10-C11 161°; hydrogen bond O8-H···O23 2.13 Å; hydrogen bond O13-H···O23 1.96 Å  0.013
3          H25-N1-C2-C3 28°; C5-C6-C7-O8 -141°; C6-C7-O8-H31 57°; C6-C7-O9-C10 143°; C7-O9-C10-C11 63°                                                                        0.046
4          H25-N1-C2-C3 28°; C5-C6-C7-O8 -178°; C6-C7-O8-H31 -155°; C6-C7-O9-C10 153°; C7-O9-C10-C11 71°                                                                      0.076
5          H25-N1-C2-C3 -156°; C5-C6-C7-O8 29°; C6-C7-O8-H31 -179°; C6-C7-O9-C10 167°; C7-O9-C10-C11 117°; hydrogen bond O8-H···O13 2.11 Å                                    0.080

Nc1cccc([C@@H](O)O[C@]2(C[C@@H](O)c3ccccc3)CCCO2)c1

conformer  shape                                                                                                                                                              relative energy (eV)
1          H25-N1-C2-C3 -156°; C5-C6-C7-O8 -147°; C6-C7-O8-H31 49°; C6-C7-O9-C10 156°; C7-O9-C10-C11 -174°; hydrogen bond O13-H···O23 1.93 Å                                  0.000
2          H25-N1-C2-C3 -156°; C5-C6-C7-O8 32°; C6-C7-O8-H31 -170°; C6-C7-O9-C10 155°; C7-O9-C10-C11 -76°; hydrogen bond O8-H···O23 2.15 Å; hydrogen bond O13-H···O23 1.91 Å  0.014
3          H25-N1-C2-C3 -29°; C5-C6-C7-O8 128°; C6-C7-O8-H31 -174°; C6-C7-O9-C10 157°; C7-O9-C10-C11 -76°; hydrogen bond O8-H···O23 2.12 Å; hydrogen bond O13-H···O23 1.92 Å  0.028
4          H25-N1-C2-C3 -35°; C5-C6-C7-O8 68°; C6-C7-O8-H31 41°; C6-C7-O9-C10 161°; C7-O9-C10-C11 -171°                                                                       0.070

COC(=O)CC(=C=O)C(C)(C)C

conformer  shape                                                                   relative energy (eV)
1          C1-O2-C3-O4 -1°; O2-C3-C5-C6 151°; C3-C5-C6-C7 95°; C5-C6-C9-C10 52°    0.000
2          C1-O2-C3-O4 -1°; O2-C3-C5-C6 -49°; C3-C5-C6-C7 102°; C5-C6-C9-C10 176°  0.004
3          C1-O2-C3-O4 -1°; O2-C3-C5-C6 -54°; C3-C5-C6-C7 102°; C5-C6-C9-C10 178°  0.005
4          C1-O2-C3-O4 2°; O2-C3-C5-C6 67°; C3-C5-C6-C7 -90°; C5-C6-C9-C10 -55°    0.011